Calculated enthalpies of homolysis (gas phase, 298.15 K, ±0.5 kcal/mol):

CC(C)(C)CC(C)(C)Cc1ccccc1

{"bond": "C-C", "radicals_formed": "C[C](C)CC(C)(C)C + [CH2]c1ccccc1", "enthalpy_of_homolysis_kcal_per_mol": 68.8}
{"bond": "C-C", "radicals_formed": "[CH2]C(C)(C)C + C[C](C)Cc1ccccc1", "enthalpy_of_homolysis_kcal_per_mol": 80.2}
{"bond": "C-C", "radicals_formed": "C[C](C)C + [CH2]C(C)(C)Cc1ccccc1", "enthalpy_of_homolysis_kcal_per_mol": 80.3}
{"bond": "C-C", "radicals_formed": "C[C](Cc1ccccc1)CC(C)(C)C + [CH3]", "enthalpy_of_homolysis_kcal_per_mol": 81.1}
{"bond": "C-C", "radicals_formed": "[CH3] + C[C](C)CC(C)(C)Cc1ccccc1", "enthalpy_of_homolysis_kcal_per_mol": 81.3}
{"bond": "C-H", "radicals_formed": "CC(C)(C)CC(C)(C)[CH]c1ccccc1 + [H]", "enthalpy_of_homolysis_kcal_per_mol": 89.3}
{"bond": "C-H", "radicals_formed": "CC(C)(C)[CH]C(C)(C)Cc1ccccc1 + [H]", "enthalpy_of_homolysis_kcal_per_mol": 97.0}
{"bond": "C-H", "radicals_formed": "[CH2]C(C)(Cc1ccccc1)CC(C)(C)C + [H]", "enthalpy_of_homolysis_kcal_per_mol": 100.6}
{"bond": "C-H", "radicals_formed": "[CH2]C(C)(C)CC(C)(C)Cc1ccccc1 + [H]", "enthalpy_of_homolysis_kcal_per_mol": 101.1}
{"bond": "C-C", "radicals_formed": "[CH2]C(C)(C)CC(C)(C)C + [c]1ccccc1", "enthalpy_of_homolysis_kcal_per_mol": 101.7}
{"bond": "C-H", "radicals_formed": "CC(C)(C)CC(C)(C)Cc1[c]cccc1 + [H]", "enthalpy_of_homolysis_kcal_per_mol": 112.1}
{"bond": "C-H", "radicals_formed": "CC(C)(C)CC(C)(C)Cc1c[c]ccc1 + [H]", "enthalpy_of_homolysis_kcal_per_mol": 112.4}
{"bond": "C-H", "radicals_formed": "CC(C)(C)CC(C)(C)Cc1cc[c]cc1 + [H]", "enthalpy_of_homolysis_kcal_per_mol": 112.8}

CC(C)CC(C)(C)C#N

{"bond": "C-C", "radicals_formed": "[CH2]C(C)C + C[C](C)C#N", "enthalpy_of_homolysis_kcal_per_mol": 78.0}
{"bond": "C-C", "radicals_formed": "C[C](C#N)CC(C)C + [CH3]", "enthalpy_of_homolysis_kcal_per_mol": 78.2}
{"bond": "C-C", "radicals_formed": "[CH3] + C[CH]CC(C)(C)C#N", "enthalpy_of_homolysis_kcal_per_mol": 86.6}
{"bond": "C-C", "radicals_formed": "C[CH]C + [CH2]C(C)(C)C#N", "enthalpy_of_homolysis_kcal_per_mol": 88.0}
{"bond": "C-H", "radicals_formed": "C[C](C)CC(C)(C)C#N + [H]", "enthalpy_of_homolysis_kcal_per_mol": 95.3}
{"bond": "C-H", "radicals_formed": "CC(C)[CH]C(C)(C)C#N + [H]", "enthalpy_of_homolysis_kcal_per_mol": 99.2}
{"bond": "C-H", "radicals_formed": "[CH2]C(C)CC(C)(C)C#N + [H]", "enthalpy_of_homolysis_kcal_per_mol": 101.7}
{"bond": "C-H", "radicals_formed": "[CH2]C(C)(C#N)CC(C)C + [H]", "enthalpy_of_homolysis_kcal_per_mol": 103.6}
{"bond": "C-C", "radicals_formed": "C[C](C)CC(C)C + [C]#N", "enthalpy_of_homolysis_kcal_per_mol": 116.9}